# Isomers of C15H23N5O (calculated, isolated molecules, 298.15 K, ±0.3 kcal/mol)

isomer	enthalpy above the lowest of these (kcal/mol)
CC(=O)NC#C[C@H](CN1CCCNC1)[C@H](N)c1ccc[nH]1	0.0
CC(=O)NC#C[C@H](CN1CCCNC1)[C@@H](N)c1ccc[nH]1	0.1